Conformers (calculated, gas phase, atoms numbered as in the SMILES, hydrogens last, ±0.004 eV):

COC(=O)/C=C(\C)C(N)=O

conformer  shape                                                                     energy above the lowest (eV)
1          C1-O2-C3-O4 0°; O2-C3-C5-C6 178°; C5-C6-C8-N9 179°; C6-C8-N9-H18 179°     0.000
2          C1-O2-C3-O4 0°; O2-C3-C5-C6 173°; C5-C6-C8-N9 -35°; C6-C8-N9-H18 -18°     0.011
3          C1-O2-C3-O4 0°; O2-C3-C5-C6 -9°; C5-C6-C8-N9 33°; C6-C8-N9-H18 19°        0.083
4          C1-O2-C3-O4 0°; O2-C3-C5-C6 23°; C5-C6-C8-N9 175°; C6-C8-N9-H18 -175°     0.103
5          C1-O2-C3-O4 175°; O2-C3-C5-C6 149°; C5-C6-C8-N9 -173°; C6-C8-N9-H18 176°  0.315

COC(=O)/C=C(/C)CC(=O)O

conformer  shape                                                                                                                       energy above the lowest (eV)
1          C1-O2-C3-O4 1°; O2-C3-C5-C6 -162°; C5-C6-C8-C9 -93°; C6-C8-C9-O10 -95°; C8-C9-O11-H21 -2°; hydrogen bond O11-H···O4 1.77 Å  0.000
2          C1-O2-C3-O4 -1°; O2-C3-C5-C6 176°; C5-C6-C8-C9 81°; C6-C8-C9-O10 10°; C8-C9-O11-H21 -180°                                   0.085
3          C1-O2-C3-O4 0°; O2-C3-C5-C6 -175°; C5-C6-C8-C9 -89°; C6-C8-C9-O10 -5°; C8-C9-O11-H21 -180°                                  0.086

COC(=O)/C=C(\C)CC(C)=O

conformer  shape                                                                   energy above the lowest (eV)
1          C1-O2-C3-O4 0°; O2-C3-C5-C6 177°; C5-C6-C8-C9 106°; C6-C8-C9-C10 -85°   0.000
2          C1-O2-C3-O4 0°; O2-C3-C5-C6 175°; C5-C6-C8-C9 -120°; C6-C8-C9-C10 69°   0.008
3          C1-O2-C3-O4 1°; O2-C3-C5-C6 174°; C5-C6-C8-C9 108°; C6-C8-C9-C10 170°   0.016
4          C1-O2-C3-O4 0°; O2-C3-C5-C6 -176°; C5-C6-C8-C9 20°; C6-C8-C9-C10 78°    0.049
5          C1-O2-C3-O4 1°; O2-C3-C5-C6 -179°; C5-C6-C8-C9 113°; C6-C8-C9-C10 111°  0.067

COC(=O)/C=C(/C)CCO

conformer  shape                                                                                                                      energy above the lowest (eV)
1          C1-O2-C3-O4 0°; O2-C3-C5-C6 -163°; C5-C6-C8-C9 -95°; C6-C8-C9-O10 59°; C8-C9-O10-H22 34°; hydrogen bond O10-H···O4 1.96 Å  0.000
2          C1-O2-C3-O4 0°; O2-C3-C5-C6 172°; C5-C6-C8-C9 84°; C6-C8-C9-O10 63°; C8-C9-O10-H22 -175°                                   0.080
3          C1-O2-C3-O4 0°; O2-C3-C5-C6 171°; C5-C6-C8-C9 85°; C6-C8-C9-O10 63°; C8-C9-O10-H22 72°                                     0.110